Calculated geometry (isolated molecules, Å, at the energy minimum)

25
C9H14O2
H -2.1257 1.9196 -1.0078
C -0.2189 0.0999 0.9291
H -1.1762 -2.8232 0.2595
C -0.0428 2.6889 1.1659
C 0.5249 -3.0637 -0.9956
H -1.8031 1.4216 1.4118
H -0.1792 4.0959 -0.6030
O 0.8806 -0.1320 0.0342
H -0.0246 -0.2557 1.9378
H -0.1205 3.0976 2.1706
C -0.8830 1.4346 0.8239
C -0.1843 -2.3837 0.1624
H -0.3782 1.7050 -1.2752
H -0.8801 -0.6579 -1.0138
H 0.3735 -2.5170 1.0896
H 2.4264 -3.4398 -1.8949
O -0.1058 -3.5652 -1.8999
H 2.3874 -3.6116 -0.1225
C 2.0273 -3.0304 -0.9726
H 2.3650 -2.0045 -0.8230
C -0.3146 -0.9107 -0.1221
H -1.6486 3.9497 0.3785
C -1.1374 2.0446 -0.5715
C -0.7665 3.4236 0.0171
H 1.0044 2.5142 0.9216
SMILES: CC(=O)C[C@@H]1O[C@H]1C1CCC1

26
C11H13NO
O 1.7156 -1.2155 3.6274
H -0.8639 3.6805 -2.2977
H -1.7217 3.9300 -0.7747
C -1.5547 3.2275 -1.5891
C -0.9082 0.2347 0.6635
H -1.0823 -3.1183 -0.5192
H 2.2875 0.9273 2.5434
C 1.1279 -2.0256 1.4995
H 0.3904 -2.9806 -1.4578
C 0.4126 -1.8713 0.3754
H 0.3764 -3.9877 -0.0037
H -2.5065 3.0820 -2.1013
H -2.0220 2.0546 0.8197
C -0.0715 -0.5596 -0.1231
H 1.8271 0.4408 0.9552
H 1.3571 -3.0264 1.8425
H -1.1865 -0.1091 1.6508
H 0.1044 1.4698 -2.8414
C 0.2740 -0.1016 -1.3959
C 0.0042 -3.0643 -0.4410
C 1.6338 -0.9808 2.4336
H 0.9240 -0.6981 -2.0226
C -0.1882 1.1254 -1.8579
C -1.0234 1.9205 -1.0741
N 2.0695 0.1914 1.8959
C -1.3755 1.4544 0.1926
SMILES: C/C(=C/C(N)=O)c1ccc(C)cc1